Computed isomers (gas phase, 298.15 K)

C16H25NO3 (±0.04 eV)

isomer	enthalpy above the lowest of these (eV)
O=C(O)[C@@H]1CC[C@@H](/C=N/[C@H]2CC[C@@H]3OCCC[C@H]3C2)C1	0.000
C=C[C@@H]1CCCC[C@H](NC(=O)[C@@H]2CC[C@@]2(C)C(=O)O)C1	0.379
CCOCCC1CCN(COc2ccc(O)cc2)CC1	1.462
CC(C)(C)[C@@H]1CC[C@@H]2COC[C@@H]([C@H](O)c3ccon3)[C@H]21	2.049
C=C[C@@]12N[C@@H]3[C@H](CO)[C@@H]3[C@@H]1[C@@H](CCO)CC[C@@H]2C(C)=O	2.347

C13H17NO3Si (±0.03 eV)

isomer	enthalpy above the lowest of these (eV)
C[Si](C)(C)[C@@H]1C(=O)NC(=O)[C@@H]1Oc1ccccc1	0.000
CC(=O)c1c(C=O)ccc(/C=N/O)c1[Si](C)(C)C	2.668
C[Si](C)(C)CC(=O)/C=C/c1ccc([N+](=O)[O-])cc1	3.554
C[Si](C)(C)[C@@H](C=O)/C=C/c1ccc([N+](=O)[O-])cc1	3.831

C3H5BO2S (±0.014 eV)

isomer	enthalpy above the lowest of these (eV)
OB(O)CC#CS	0.000
OB(O)C1=C[C@@H]1S	0.680
OB(O)[C@@H]1C=C1S	0.811